## Geometry, computed (isolated molecules, Å, at the energy minimum)

55
C17H32N2O3S
C 0.595 -2.579 -0.566
H 0.715 2.642 3.439
H 3.882 1.561 -0.825
H -0.087 -0.383 2.066
H -1.067 -0.996 -3.219
C -0.150 -3.506 -2.754
H 0.929 2.253 -1.208
O 1.186 -0.247 -0.249
H 2.132 0.173 2.246
H -0.602 -2.051 1.933
H 3.190 -0.560 0.093
N 1.188 4.312 0.649
H -0.380 -3.297 -3.799
H 1.034 -1.757 -2.466
C -2.344 -1.560 -1.626
H -0.090 -3.311 -0.133
H -1.007 -4.023 -2.319
H -2.036 -2.745 0.159
O -4.738 -2.881 -0.491
H -0.633 -0.253 -1.703
H -3.020 -0.742 -1.889
C -2.419 -1.759 -0.112
C 1.045 4.391 2.122
C 2.448 0.905 1.500
C 2.007 3.124 0.423
H 2.779 0.768 -1.944
C 1.545 2.122 1.475
C 2.840 1.269 -0.977
C -1.715 -0.679 0.722
H 0.275 4.134 0.246
H 0.697 -4.192 -2.725
H 0.539 1.802 1.177
H 1.704 5.169 2.504
H 1.601 -1.728 1.108
H 3.047 3.397 0.651
H 3.468 1.205 1.762
C -0.405 -1.145 1.352
H -5.153 -0.042 0.907
C 0.163 -2.220 -1.995
S -4.122 -1.933 0.385
C 0.787 -1.430 0.438
H -1.550 0.207 0.108
H 1.549 -3.103 -0.664
H -2.724 -2.453 -2.120
H -5.453 -0.505 -0.676
H 0.025 4.672 2.378
N -4.770 -0.449 0.066
H -2.366 -0.376 1.541
O -4.159 -2.109 1.805
C 1.960 2.523 -0.963
C 1.439 3.006 2.711
C -0.959 -1.191 -2.149
C 2.466 0.264 0.107
H 2.306 3.235 -1.713
H 2.408 3.068 3.210

Structure: C[C@H]1CC[C@H](S(N)(=O)=O)CC[C@H](O[C@H]2CC[C@H]3NCC[C@@H]3C2)C1

55
C17H32N2O3S
H 3.115 -1.259 1.306
H -0.620 1.964 -0.988
H 2.512 1.329 3.756
C -1.693 0.978 -2.572
C -3.602 -0.400 -1.740
H 2.021 -2.419 1.990
H 1.666 2.225 1.593
H 3.801 0.431 0.469
C 2.723 0.792 2.831
C -4.300 -1.573 -3.674
C 1.120 -1.288 0.434
H -1.830 -1.152 -2.616
C -3.268 -0.494 -4.064
H 0.736 -0.063 2.693
H -2.413 -1.354 -0.250
C 0.827 0.114 -0.071
H 4.873 2.606 0.195
N 0.671 -2.393 4.175
H -1.739 0.766 0.894
C -1.115 1.001 -1.159
H 3.403 3.275 -0.518
C -2.199 0.799 -0.096
H -0.093 -2.218 4.812
H 0.386 0.698 0.742
O 1.385 -0.306 5.326
C 3.148 1.290 0.303
C 3.987 2.361 -0.390
C -2.492 -0.295 -2.770
S 1.832 -1.231 4.330
H 1.497 -1.882 -0.401
O 3.092 -1.897 4.450
H 0.161 -1.723 0.722
H -3.771 0.437 -4.335
H -2.850 1.679 -0.106
H -5.268 -1.609 -1.839
C 1.772 -0.406 2.748
H -3.827 -0.533 0.410
O -0.148 -0.042 -1.099
H 3.741 0.404 2.914
H 1.604 1.798 -1.083
H 4.310 2.030 -1.378
H 1.065 -3.315 4.295
H -2.343 1.848 -2.707
C 2.082 -1.397 1.616
H -3.997 -2.554 -4.039
H 3.316 2.625 1.975
C -3.035 -0.461 -0.337
H 2.418 0.300 -1.476
C 2.012 0.881 -0.644
H -4.218 0.514 -1.821
H -5.281 -1.352 -4.098
C 2.670 1.797 1.676
H -2.647 -0.798 -4.904
H -0.874 1.056 -3.289
N -4.322 -1.585 -2.191

Structure: C[C@H]1CC[C@H](S(N)(=O)=O)CC[C@H](O[C@@H]2CC[C@@H]3NCC[C@H]3C2)C1

55
C17H32N2O3S
C -3.574 2.130 -0.096
C -2.069 0.009 -3.001
H -3.189 2.388 -2.194
H 1.193 -1.767 1.805
C 1.082 -1.077 -0.243
H 3.553 -1.720 -2.603
H -2.929 -0.597 -0.081
H 2.509 -0.703 1.310
H -4.145 0.983 -1.785
C -1.947 -0.404 -0.522
C 2.720 -2.728 0.599
H -2.510 5.989 2.116
C 2.883 -1.981 -1.781
H 4.688 -5.107 0.819
H 1.373 -0.500 -2.282
C 1.990 -0.788 -1.431
C 4.749 -4.022 0.741
S -3.244 3.917 1.857
H -0.471 1.027 2.296
H -1.641 -1.348 -0.980
H 2.608 0.077 -1.177
H 4.270 -1.524 -0.225
H 2.065 -3.528 0.234
H -3.737 1.321 0.617
H 5.754 -3.723 1.048
H -2.187 0.919 2.018
H 0.389 -1.880 -0.526
C -1.166 2.451 0.857
H -1.137 1.271 -1.577
C 1.873 -1.531 0.983
H -0.530 2.400 -0.024
H 3.207 -4.004 2.318
O -3.315 2.997 2.951
C 3.686 -3.320 1.619
H -2.918 -0.672 -3.084
H -1.776 4.924 3.183
C 3.657 -2.386 -0.545
C -2.041 0.664 -1.623
N -2.123 5.065 2.246
O -4.411 4.608 1.398
H 5.287 -3.475 -1.185
N 4.443 -3.608 -0.647
C -2.509 3.078 0.457
H -2.161 0.756 -3.791
H -2.337 3.888 -0.256
H -0.904 -1.004 1.236
H 4.143 -2.517 2.200
H 2.282 -2.832 -2.110
H -0.663 3.145 1.529
C -0.943 -0.114 0.596
H -4.514 2.678 -0.157
C -1.231 1.066 1.515
C -3.270 1.564 -1.479
H -1.159 -0.564 -3.179
O 0.349 0.108 0.034

Structure: C[C@H]1CC[C@@H](S(N)(=O)=O)CC[C@H](O[C@H]2CC[C@@H]3NCC[C@H]3C2)C1